**Computed enthalpies of isomers of C11H15NO (gas phase, 298.15 K, from a machine-learned potential, ±0.02 eV)**

| isomer | relative enthalpy (eV) |
| --- | --- |
| CC(=O)N[C@@H](C)Cc1ccccc1 | 0.000 |
| Cc1ccc(C(=N)CCCO)cc1 | 0.918 |
| N=C(CCCO)Cc1ccccc1 | 1.030 |
| CCC(=N)Cc1ccc(OC)cc1 | 1.342 |
| CC/C(CCc1ccccc1)=N/O | 2.005 |
| CC(C)/C(Cc1ccccc1)=N/O | 2.025 |